## Reaction thermochemistry (calculated, isolated molecules, 298.15 K, from a machine-learned potential, ±0.6 kcal/mol)

reaction: reaction enthalpy (kcal/mol); ΔG (kcal/mol)
- CSC(C(=O)O)C(=O)O + C ⇌ CC(=O)O + CSCC(=O)O: -1.4; -5.0
- N#CC(C(=O)O)C(=O)O + ClCl ⇌ N#CC(Cl)(C(=O)O)C(=O)O + Cl: -18.2; -17.4
- N#Cc1ccc(C(C(=O)O)C(=O)O)cc1 + ClCl ⇌ N#Cc1ccc(C(C(=O)O)C(=O)O)c(Cl)c1 + Cl: -27.8; -26.2
- NCC(C(=O)O)C(=O)O + CO ⇌ COC(=O)C(CN)C(=O)O + O: -4.4; -3.5